Computed positions (Å), a relaxed molecule. Atoms in the order of the SMILES, hydrogens last

26
C11H13NO
C 2.488 -2.830 -0.007
C 1.014 -2.530 0.017
O 0.200 -3.259 -0.509
C 0.609 -1.265 0.742
C -0.843 -0.841 0.488
C -1.051 -0.458 -0.946
C -1.339 0.780 -1.346
C -1.478 1.941 -0.408
C -0.353 2.975 -0.652
C 0.969 2.397 -0.412
N 1.999 1.907 -0.220
C -1.497 1.511 1.027
C -1.213 0.270 1.423
H 2.905 -2.770 0.997
H 2.662 -3.814 -0.430
H 2.994 -2.073 -0.608
H 0.764 -1.452 1.809
H 1.295 -0.458 0.474
H -1.467 -1.714 0.702
H -0.950 -1.251 -1.677
H -1.464 0.988 -2.403
H -2.408 2.474 -0.633
H -0.389 3.336 -1.681
H -0.479 3.835 0.007
H -1.739 2.269 1.764
H -1.227 0.035 2.480

SMILES: CC(=O)C[C@@H]1C=C[C@H](CC#N)C=C1